**Calculated electron affinities of radicals (isolated molecules, 298.15 K, from a machine-learned potential, ±2 kJ/mol)**

{"radical": "CN1CCN(C[O])CC1", "anion": "CN1CCN(C[O-])CC1", "electron_affinity_kj_per_mol": 205}